Computed geometry and vibrations of FC(F)(F)OCC[C@@H](Cl)CCl, C5H7Cl2F3O (gas phase, Å, at the energy minimum):

Frequencies (harmonic, cm-1): 18, 27, 60, 113, 121, 158, 225, 234, 296, 321, 390, 440, 444, 520, 604, 626, 680, 710, 767, 844, 860, 920, 988, 1074, 1086, 1104, 1145, 1194, 1195, 1226, 1270, 1275, 1307, 1314, 1332, 1356, 1422, 1445, 1473, 1493, 1529, 3054, 3073, 3097, 3107, 3126, 3133, 3170
Zero-point energy: 331.2 kJ/mol
Entropy at 298.15 K (vibrations below 60 cm^-1 counted as 60): 455.6 J/(mol K)
Rotational constants (GHz): 1.205, 0.378, 0.322

18
C5H7Cl2F3O
C -0.5989 0.0331 -1.2432
H -1.1052 1.6514 0.0640
C -0.2872 0.9411 -0.0691
H -1.5270 1.5626 -2.4493
H 0.6143 1.5052 -0.3094
F 1.7190 -0.6975 3.1417
O 1.0352 -0.6884 1.0252
H -1.0720 0.0963 -3.3414
H 0.1637 -0.7335 -1.3511
C -0.7819 0.7781 -2.5497
Cl 0.7490 1.5458 -3.0512
F 2.3857 -2.2033 1.7511
C 1.3638 -1.4368 2.0836
H 0.1591 0.8948 2.0325
H -0.9574 -0.3845 1.4978
Cl -2.1416 -0.8414 -0.9492
C -0.0797 0.2005 1.2289
F 0.3611 -2.2236 2.4889